**Reaction enthalpies from bond strengths, computed (isolated molecules, 298.15 K, bond dissociation enthalpies in kcal/mol, from a machine-learned potential, ±0.5 kcal/mol)**

COC(O)(COc1ccccc1)CC(=O)O + water, O → OCOc1ccccc1 + COC(O)CC(=O)O: ΔH 7.7 kcal/mol
  broken: C-C in COC(O)(COc1ccccc1)CC(=O)O 84.6, O-H in water, O 118.6
  formed: C-O in OCOc1ccccc1 98.0, C-H in COC(O)CC(=O)O 97.5

N#CCNc1cccc(Cl)c1 + hydrogen, [H][H] → hydrogen chloride, Cl + N#CCNc1ccccc1: ΔH -14.7 kcal/mol
  broken: Cl-C in N#CCNc1cccc(Cl)c1 96.9, H-H in hydrogen, [H][H] 104.1
  formed: Cl-H in hydrogen chloride, Cl 103.0, C-H in N#CCNc1ccccc1 112.7

CC(=O)C1CCN=N1 + bromine, BrBr → CC(=O)Br + BrC1CCN=N1: ΔH -9.6 kcal/mol
  broken: C-C in CC(=O)C1CCN=N1 69.1, Br-Br in bromine, BrBr 46.0
  formed: C-Br in CC(=O)Br 69.3, C-Br in BrC1CCN=N1 55.4

C=CC(C)NC=CCO + chlorine, ClCl → vinyl chloride, C=CCl + CC(Cl)NC=CCO: ΔH -25.1 kcal/mol
  broken: C-C in C=CC(C)NC=CCO 91.4, Cl-Cl in chlorine, ClCl 57.8
  formed: C-Cl in vinyl chloride, C=CCl 94.6, C-Cl in CC(Cl)NC=CCO 79.7